**Computed electron affinities of radicals (isolated molecules, 298.15 K, from a machine-learned potential, ±0.02 eV)**

radical                    anion                       electron affinity (eV)
CC(C)CC([O])C[N+](=O)[O-]  CC(C)CC([O-])C[N+](=O)[O-]  2.814
N[N]c1nccnc1S              N[N-]c1nccnc1S              1.931
NNc1nccnc1[S]              NNc1nccnc1[S-]              2.841
[CH2]S(=O)(=O)c1cscc1Cl    [CH2-]S(=O)(=O)c1cscc1Cl    2.563